Conformers, calculated (isolated molecules, atoms numbered as in the SMILES, hydrogens last, machine-learned potential, ±0.4 kJ/mol)

**COC(=O)C(=O)CC(=O)CC(C)=O**

conformer: shape | ΔE (kJ/mol)
- 1: C1-O2-C3-O4 -1°; O2-C3-C5-O6 7°; C3-C5-C7-C8 57°; C5-C7-C8-O9 29°; C7-C8-C10-C11 69° | 0.00
- 2: C1-O2-C3-O4 -1°; O2-C3-C5-O6 17°; C3-C5-C7-C8 146°; C5-C7-C8-O9 148°; C7-C8-C10-C11 -44° | 3.59
- 3: C1-O2-C3-O4 1°; O2-C3-C5-O6 -10°; C3-C5-C7-C8 -54°; C5-C7-C8-O9 -41°; C7-C8-C10-C11 61° | 5.31
- 4: C1-O2-C3-O4 -1°; O2-C3-C5-O6 3°; C3-C5-C7-C8 173°; C5-C7-C8-O9 98°; C7-C8-C10-C11 45° | 6.17
- 5: C1-O2-C3-O4 -3°; O2-C3-C5-O6 8°; C3-C5-C7-C8 82°; C5-C7-C8-O9 109°; C7-C8-C10-C11 87° | 6.51

**CC(C)(C)CO[SiH2]Cl**

- 1: C1-C2-C5-O6 -179°; C2-C5-O6-Si7 -159°; C5-O6-Si7-Cl8 -64° | 0.00
- 2: C1-C2-C5-O6 -59°; C2-C5-O6-Si7 -142°; C5-O6-Si7-Cl8 63° | 0.40
- 3: C1-C2-C5-O6 -61°; C2-C5-O6-Si7 -179°; C5-O6-Si7-Cl8 -180° | 8.56

**NCCSC(=O)C[SiH3]**

- 1: H9-N1-C2-C3 -51°; N1-C2-C3-S4 -60°; C2-C3-S4-C5 96°; C3-S4-C5-O6 4°; S4-C5-C7-Si8 101° | 0.00
- 2: H9-N1-C2-C3 50°; N1-C2-C3-S4 60°; C2-C3-S4-C5 -97°; C3-S4-C5-O6 3°; S4-C5-C7-Si8 102° | 0.97
- 3: H9-N1-C2-C3 -175°; N1-C2-C3-S4 -64°; C2-C3-S4-C5 -81°; C3-S4-C5-O6 -5°; S4-C5-C7-Si8 -99° | 1.10
- 4: H9-N1-C2-C3 -59°; N1-C2-C3-S4 -57°; C2-C3-S4-C5 88°; C3-S4-C5-O6 12°; S4-C5-C7-Si8 93° | 1.37
- 5: H9-N1-C2-C3 72°; N1-C2-C3-S4 -179°; C2-C3-S4-C5 82°; C3-S4-C5-O6 3°; S4-C5-C7-Si8 103° | 2.49

**C(/Oc1ccccc1)=C(\c1cccs1)C1CC1**

- 1: C9-C1-O2-C3 -149°; C1-O2-C3-C4 26°; C1-C9-C10-C11 31°; C1-C9-C15-C16 105° | 0.00
- 2: C9-C1-O2-C3 144°; C1-O2-C3-C4 156°; C1-C9-C10-C11 -33°; C1-C9-C15-C16 -34° | 0.01
- 3: C9-C1-O2-C3 -148°; C1-O2-C3-C4 -154°; C1-C9-C10-C11 -169°; C1-C9-C15-C16 -48° | 0.81
- 4: C9-C1-O2-C3 152°; C1-O2-C3-C4 155°; C1-C9-C10-C11 -29°; C1-C9-C15-C16 127° | 3.46
- 5: C9-C1-O2-C3 144°; C1-O2-C3-C4 156°; C1-C9-C10-C11 24°; C1-C9-C15-C16 -53° | 3.87

**CN(C)[C@@H]1N[C@@H]1C(N)=O**

- 1: C1-N2-C4-N5 155°; N5-C6-C7-N8 9°; C6-C7-N8-H19 -14° | 0.00
- 2: C1-N2-C4-N5 158°; N5-C6-C7-N8 -38°; C6-C7-N8-H19 -173°; hydrogen bond N8-H···N2 2.05 Å | 8.56
- 3: C1-N2-C4-N5 159°; N5-C6-C7-N8 -179°; C6-C7-N8-H19 -173°; hydrogen bond N5-H···O9 2.25 Å | 15.30

**CN(C)[C@@H]1N[C@H]1C(N)=O**

- 1: C1-N2-C4-N5 152°; N5-C6-C7-N8 6°; C6-C7-N8-H19 -13° | 0.00
- 2: C1-N2-C4-N5 162°; N5-C6-C7-N8 -162°; C6-C7-N8-H19 -174°; hydrogen bond N5-H···O9 2.29 Å | 5.50
- 3: C1-N2-C4-N5 -83°; N5-C6-C7-N8 -161°; C6-C7-N8-H19 -173°; hydrogen bond N5-H···O9 2.29 Å | 7.62